# Calculated conformers (gas phase, atoms numbered as in the SMILES, hydrogens last, machine-learned potential, ±0.1 kcal/mol)

## C[C@@H](CN(C)C)OC(=O)COC(F)(F)F

conformer	shape	relative energy (kcal/mol)
1	C1-C2-C3-N4 175°; C2-C3-N4-C5 76°; C1-C2-O7-C8 143°; C2-O7-C8-O9 -15°; O7-C8-C10-O11 173°	0.00
2	C1-C2-C3-N4 177°; C2-C3-N4-C5 75°; C1-C2-O7-C8 142°; C2-O7-C8-O9 -13°; O7-C8-C10-O11 169°	0.22
3	C1-C2-C3-N4 -73°; C2-C3-N4-C5 156°; C1-C2-O7-C8 155°; C2-O7-C8-O9 -1°; O7-C8-C10-O11 -177°	1.29
4	C1-C2-C3-N4 -59°; C2-C3-N4-C5 169°; C1-C2-O7-C8 83°; C2-O7-C8-O9 3°; O7-C8-C10-O11 13°	1.30
5	C1-C2-C3-N4 43°; C2-C3-N4-C5 73°; C1-C2-O7-C8 152°; C2-O7-C8-O9 1°; O7-C8-C10-O11 9°	1.78

## CS(=O)(=O)CCCCO[N+](=O)[O-]

conformer	shape	relative energy (kcal/mol)
1	C1-S2-C5-C6 -166°; S2-C5-C6-C7 -60°; C5-C6-C7-C8 -51°; C6-C7-C8-O9 -44°; C7-C8-O9-N10 -76°	0.00
2	C1-S2-C5-C6 -178°; S2-C5-C6-C7 -67°; C5-C6-C7-C8 -66°; C6-C7-C8-O9 65°; C7-C8-O9-N10 80°	0.36
3	C1-S2-C5-C6 170°; S2-C5-C6-C7 69°; C5-C6-C7-C8 177°; C6-C7-C8-O9 -64°; C7-C8-O9-N10 -180°	0.70
4	C1-S2-C5-C6 -167°; S2-C5-C6-C7 -57°; C5-C6-C7-C8 -61°; C6-C7-C8-O9 -72°; C7-C8-O9-N10 98°	0.71
5	C1-S2-C5-C6 -67°; S2-C5-C6-C7 -175°; C5-C6-C7-C8 179°; C6-C7-C8-O9 63°; C7-C8-O9-N10 -179°	1.12

## O=C(OCc1ccco1)OCC(F)F

conformer	shape	relative energy (kcal/mol)
1	O1-C2-O3-C4 -3°; C2-O3-C4-C5 -81°; O3-C4-C5-C6 94°; O1-C2-O10-C11 2°; C2-O10-C11-C12 -79°	0.00
2	O1-C2-O3-C4 0°; C2-O3-C4-C5 179°; O3-C4-C5-C6 105°; O1-C2-O10-C11 -2°; C2-O10-C11-C12 79°	0.85
3	O1-C2-O3-C4 3°; C2-O3-C4-C5 101°; O3-C4-C5-C6 106°; O1-C2-O10-C11 -3°; C2-O10-C11-C12 78°	1.22
4	O1-C2-O3-C4 3°; C2-O3-C4-C5 80°; O3-C4-C5-C6 -93°; O1-C2-O10-C11 0°; C2-O10-C11-C12 -178°	1.75
5	O1-C2-O3-C4 4°; C2-O3-C4-C5 74°; O3-C4-C5-C6 54°; O1-C2-O10-C11 -2°; C2-O10-C11-C12 80°	1.89

## C=C[C@@H](S/C=C\N(C)C)c1ccc(Cl)cc1

conformer	shape	relative energy (kcal/mol)
1	C1-C2-C3-S4 -130°; C2-C3-S4-C5 -176°; C3-S4-C5-C6 47°; C5-C6-N7-C8 -177°; C2-C3-C10-C11 116°	0.00
2	C1-C2-C3-S4 108°; C2-C3-S4-C5 -65°; C3-S4-C5-C6 -76°; C5-C6-N7-C8 -22°; C2-C3-C10-C11 -62°	0.47
3	C1-C2-C3-S4 116°; C2-C3-S4-C5 59°; C3-S4-C5-C6 99°; C5-C6-N7-C8 7°; C2-C3-C10-C11 143°	0.48
4	C1-C2-C3-S4 -128°; C2-C3-S4-C5 -176°; C3-S4-C5-C6 108°; C5-C6-N7-C8 -11°; C2-C3-C10-C11 110°	0.90
5	C1-C2-C3-S4 110°; C2-C3-S4-C5 172°; C3-S4-C5-C6 106°; C5-C6-N7-C8 -11°; C2-C3-C10-C11 -60°	0.96